Reaction enthalpies from bond strengths (calculated, gas phase, 298.15 K, bond dissociation enthalpies in kJ/mol, ±1.9 kJ/mol)

CSCCC#N + ammonia, N -> CSN + CCC#N
Broken: S-C in CSCCC#N 306.3, N-H in ammonia, N 448.6
Formed: S-N in CSN 280.9, C-H in CCC#N 430.4
ΔH = 754.9 - 711.3 = 43.6 kJ/mol

O=C(OCF)OCF + methane, C -> CCF + O=C(O)OCF
Broken: C-O in O=C(OCF)OCF 398.0, C-H in methane, C 438.0
Formed: C-C in CCF 388.2, O-H in O=C(O)OCF 465.8
ΔH = 836.0 - 854.0 = -18.0 kJ/mol

NCOC(=O)CN + hydrogen chloride, Cl -> NCCl + NCOC=O
Broken: C-C in NCOC(=O)CN 357.0, Cl-H in hydrogen chloride, Cl 431.1
Formed: C-Cl in NCCl 342.8, C-H in NCOC=O 409.2
ΔH = 788.1 - 752.0 = 36.1 kJ/mol